Enthalpies of homolysis (computed, isolated molecules, 298.15 K, from a machine-learned potential, ±2 kJ/mol)

**CSCC(C)CS**

bond	radicals formed	enthalpy of homolysis (kJ/mol)
C-S	[CH3] + CC(C[S])CS	307
C-S	C[S] + [CH2]C(C)CS	310
C-S	[CH2]C(C)CSC + [SH]	317
C-C	[CH2]SC + C[CH]CS	335
C-C	C[CH]CSC + [CH2]S	341
S-H	CSCC(C)C[S] + [H]	364
C-C	CSC[CH]CS + [CH3]	364
C-H	CS[CH]C(C)CS + [H]	390
C-H	[CH2]SCC(C)CS + [H]	392
C-H	CSCC(C)[CH]S + [H]	395
C-H	CSC[C](C)CS + [H]	398
C-H	[CH2]C(CS)CSC + [H]	429

**CSCC(C)CS(C)(=O)=O**

bond	radicals formed	enthalpy of homolysis (kJ/mol)
C-S	CSCC(C)C[S](=O)=O + [CH3]	302
C-S	[CH2]C(C)CSC + C[S](=O)=O	308
C-S	[CH3] + CC(C[S])CS(C)(=O)=O	309
C-S	C[S] + [CH2]C(C)CS(C)(=O)=O	314
C-C	[CH2]SC + C[CH]CS(C)(=O)=O	334
C-C	CSC[CH]CS(C)(=O)=O + [CH3]	366
C-C	C[CH]CSC + [CH2]S(C)(=O)=O	381
C-H	CS[CH]C(C)CS(C)(=O)=O + [H]	390
C-H	[CH2]SCC(C)CS(C)(=O)=O + [H]	393
C-H	CSC[C](C)CS(C)(=O)=O + [H]	396
C-H	CSCC(C)[CH]S(C)(=O)=O + [H]	416
C-H	[CH2]C(CSC)CS(C)(=O)=O + [H]	428
C-H	[CH2]S(=O)(=O)CC(C)CSC + [H]	438

**CSCC(C)CSC**

bond	radicals formed	enthalpy of homolysis (kJ/mol)
C-S	[CH3] + CSCC(C)C[S]	305
C-S	C[S] + [CH2]C(C)CSC	308
C-C	[CH2]SC + C[CH]CSC	333
C-C	CSC[CH]CSC + [CH3]	361
C-H	[CH2]SCC(C)CSC + [H]	389
C-H	CS[CH]C(C)CSC + [H]	391
C-H	CSC[C](C)CSC + [H]	396
C-H	[CH2]C(CSC)CSC + [H]	428

**C#CCC(N)CC#N**

bond	radicals formed	enthalpy of homolysis (kJ/mol)
C-C	C#C[CH2] + N#CC[CH]N	305
C-C	C#CC[CH]N + [CH2]C#N	325
C-N	C#CC[CH]CC#N + [NH2]	375
C-H	C#C[CH]C(N)CC#N + [H]	378
C-H	C#CC[C](N)CC#N + [H]	388
C-H	C#CCC(N)[CH]C#N + [H]	393
N-H	C#CCC([NH])CC#N + [H]	425
C-C	C#CCC([CH2])N + [C]#N	510
C-C	[C]#C + [CH2]C(N)CC#N	528
C-H	[C]#CCC(N)CC#N + [H]	558

**C#CCC(N)CC(=O)OC**

bond	radicals formed	enthalpy of homolysis (kJ/mol)
C-C	C#C[CH2] + COC(=O)C[CH]N	305
C-C	C#CC[CH]N + [CH2]C(=O)OC	340
C-O	C#CCC(N)CC([O])=O + [CH3]	371
C-N	C#CC[CH]CC(=O)OC + [NH2]	373
C-H	C#C[CH]C(N)CC(=O)OC + [H]	378
C-H	C#CC[C](N)CC(=O)OC + [H]	384
C-C	C#CCC([CH2])N + CO[C]=O	399
C-H	C#CCC(N)[CH]C(=O)OC + [H]	399
C-H	C#CCC(N)CC(=O)O[CH2] + [H]	417
C-O	C#CCC(N)C[C]=O + C[O]	423
N-H	C#CCC([NH])CC(=O)OC + [H]	424
C-C	[C]#C + [CH2]C(N)CC(=O)OC	529
C-H	[C]#CCC(N)CC(=O)OC + [H]	558

**C#CCC(N)CC(C)(C)C**

bond	radicals formed	enthalpy of homolysis (kJ/mol)
C-C	C#C[CH2] + CC(C)(C)C[CH]N	298
C-C	C#CC[CH]N + [CH2]C(C)(C)C	342
C-C	C#CCC(N)C[C](C)C + [CH3]	356
C-C	C#CCC([CH2])N + C[C](C)C	356
C-N	C#CC[CH]CC(C)(C)C + [NH2]	360
C-H	C#C[CH]C(N)CC(C)(C)C + [H]	377
C-H	C#CC[C](N)CC(C)(C)C + [H]	379
C-H	C#CCC(N)[CH]C(C)(C)C + [H]	413
N-H	C#CCC([NH])CC(C)(C)C + [H]	420
C-H	C#CCC(N)CC([CH2])(C)C + [H]	426
C-C	[C]#C + [CH2]C(N)CC(C)(C)C	529
C-H	[C]#CCC(N)CC(C)(C)C + [H]	556

**C#CCC(N)CC(F)(F)F**

bond	radicals formed	enthalpy of homolysis (kJ/mol)
C-C	C#C[CH2] + N[CH]CC(F)(F)F	300
C-C	C#CC[CH]N + [CH2]C(F)(F)F	360
C-N	C#CC[CH]CC(F)(F)F + [NH2]	366
C-H	C#C[CH]C(N)CC(F)(F)F + [H]	380
C-H	C#CC[C](N)CC(F)(F)F + [H]	383
C-C	C#CCC([CH2])N + F[C](F)F	423
N-H	C#CCC([NH])CC(F)(F)F + [H]	426
C-H	C#CCC(N)[CH]C(F)(F)F + [H]	426
C-C	[C]#C + [CH2]C(N)CC(F)(F)F	529
C-F	C#CCC(N)C[C](F)F + [F]	531
C-H	[C]#CCC(N)CC(F)(F)F + [H]	558

**C#CCC(N)CC=C**

bond	radicals formed	enthalpy of homolysis (kJ/mol)
C-C	C#CC[CH]N + [CH2]C=C	292
C-C	C#C[CH2] + C=CC[CH]N	305
C-H	C#CCC(N)[CH]C=C + [H]	363
C-N	C#CC[CH]CC=C + [NH2]	372
C-H	C#C[CH]C(N)CC=C + [H]	381
C-H	C#CC[C](N)CC=C + [H]	383
C-C	C#CCC([CH2])N + [CH]=C	425
N-H	C#CCC([NH])CC=C + [H]	426
C-H	C#CCC(N)C[C]=C + [H]	451
C-H	[CH]=CCC(N)CC#C + [H]	467
C-C	[C]#C + [CH2]C(N)CC=C	533
C-H	[C]#CCC(N)CC=C + [H]	557